Relaxed molecules: calculated positions (Å); atoms in the order of the SMILES, hydrogens last

# C=C/C=C/N[C@H](C=C)N(C)C

{"atoms": ["C", "C", "C", "C", "N", "C", "C", "C", "N", "C", "C", "H", "H", "H", "H", "H", "H", "H", "H", "H", "H", "H", "H", "H", "H", "H", "H"],
 "positions": [[0.958, -4.618, -0.18], [1.247, -3.313, -0.28], [0.463, -2.245, 0.301], [0.81, -0.95, 0.173], [0.175, 0.124, 0.756], [0.303, 1.464, 0.22], [0.105, 2.493, 1.302], [0.127, 2.247, 2.61], [-0.549, 1.803, -0.917], [-1.965, 1.682, -0.618], [-0.215, 1.042, -2.109], [0.087, -4.96, 0.365], [1.585, -5.367, -0.639], [2.13, -3.013, -0.834], [-0.428, -2.513, 0.859], [1.696, -0.685, -0.394], [-0.696, -0.077, 1.22], [1.33, 1.545, -0.148], [-0.043, 3.501, 0.935], [0.29, 1.25, 2.994], [-0.003, 3.048, 3.323], [-2.28, 0.641, -0.459], [-2.538, 2.077, -1.454], [-2.212, 2.26, 0.271], [-0.448, -0.028, -2.017], [0.847, 1.147, -2.327], [-0.777, 1.441, -2.952]]}

Bonds of each atom but hydrogen, with their lengths:
C1: C2 1.340, H12 1.083, H13 1.079
C2: C1 1.340, C3 1.447, H14 1.085
C3: C2 1.447, C4 1.347, H15 1.085
C4: C3 1.347, N5 1.377, H16 1.085
N5: C4 1.377, C6 1.449, H17 1.007
C6: N5 1.449, C7 1.506, N9 1.461, H18 1.094
C7: C6 1.506, C8 1.331, H19 1.083
C8: C7 1.331, H20 1.081, H21 1.080
N9: C6 1.461, C10 1.452, C11 1.453
C10: N9 1.452, H22 1.099, H23 1.088, H24 1.089
C11: N9 1.453, H25 1.099, H26 1.089, H27 1.089

Double bonds: C1=C2, C3=C4, C7=C8

Angles: C1–C2–C3 125°, C2–C3–C4 122°, C3–C4–N5 126°, C4–N5–C6 122°, N5–C6–C7 111°, N5–C6–N9 117°, C7–C6–N9 109°, C6–C7–C8 125°, C6–N9–C10 113°, C6–N9–C11 113°, C10–N9–C11 110°

# C=CC[C@H](N)[N+](=O)[O-]

{"atoms": ["C", "C", "C", "C", "N", "N", "O", "O", "H", "H", "H", "H", "H", "H", "H", "H"],
 "positions": [[0.063, -0.788, 2.235], [0.372, 0.123, 1.313], [-0.63, 0.739, 0.387], [-0.462, 0.257, -1.052], [-0.605, -1.14, -1.164], [0.919, 0.776, -1.528], [1.017, 1.984, -1.676], [1.812, -0.033, -1.706], [-0.958, -1.124, 2.369], [0.817, -1.212, 2.881], [1.404, 0.439, 1.202], [-1.64, 0.471, 0.692], [-0.542, 1.825, 0.392], [-1.146, 0.78, -1.715], [-0.436, -1.472, -2.101], [0.014, -1.626, -0.529]]}

Bonds of each atom but hydrogen, with their lengths:
C1: C2 1.332, H9 1.083, H10 1.080
C2: C1 1.332, C3 1.497, H11 1.085
C3: C2 1.497, C4 1.527, H12 1.089, H13 1.090
C4: C3 1.527, N5 1.409, N6 1.550, H14 1.087
N5: C4 1.409, H15 1.008, H16 1.011
N6: C4 1.550, O7 1.221, O8 1.218
O7: N6 1.221
O8: N6 1.218

Double bonds: C1=C2, N6=O7

Angles: C1–C2–C3 124°, C2–C3–C4 112°, C3–C4–N5 112°, C3–C4–N6 106°, N5–C4–N6 113°, C4–N6–O7 116°, C4–N6–O8 118°, O7–N6–O8 125°

# N#Cc1ccc(/C(CC(=O)O)=N\O)cc1

{"atoms": ["N", "C", "C", "C", "C", "C", "C", "C", "C", "O", "O", "N", "O", "C", "C", "H", "H", "H", "H", "H", "H", "H", "H"],
 "positions": [[-2.584, -2.676, 3.857], [-1.96, -2.061, 3.099], [-1.187, -1.301, 2.16], [-1.499, 0.04, 1.923], [-0.75, 0.773, 1.019], [0.311, 0.174, 0.336], [1.099, 0.938, -0.659], [1.214, 0.408, -2.054], [-0.119, 0.411, -2.76], [-1.105, 0.985, -2.387], [-0.068, -0.309, -3.896], [1.71, 2.041, -0.441], [1.574, 2.472, 0.88], [0.608, -1.168, 0.568], [-0.129, -1.907, 1.482], [-2.327, 0.495, 2.447], [-0.988, 1.807, 0.827], [1.608, -0.608, -2.068], [1.901, 1.033, -2.625], [-0.94, -0.241, -4.305], [2.097, 3.277, 0.883], [1.428, -1.64, 0.045], [0.106, -2.944, 1.67]]}

Bonds of each atom but hydrogen, with their lengths:
N1: C2 1.159
C2: N1 1.159, C3 1.434
C3: C2 1.434, C4 1.397, C15 1.395
C4: C3 1.397, C5 1.384, H16 1.080
C5: C4 1.384, C6 1.397, H17 1.078
C6: C5 1.397, C7 1.481, C14 1.394
C7: C6 1.481, C8 1.497, N12 1.280
C8: C7 1.497, C9 1.508, H18 1.090, H19 1.090
C9: C8 1.508, O10 1.200, O11 1.346
O10: C9 1.200
O11: C9 1.346, H20 0.966
N12: C7 1.280, O13 1.396
O13: N12 1.396, H21 0.960
C14: C6 1.394, C15 1.387, H22 1.081
C15: C3 1.395, C14 1.387, H23 1.080

Double bonds: C7=N12, C9=O10
Triple bond: N1#C2
Aromatic bonds: C3:C4, C3:C15, C4:C5, C5:C6, C6:C14, C14:C15

Angles: N1–C2–C3 180°, C2–C3–C4 120°, C2–C3–C15 120°, C4–C3–C15 120°, C3–C4–C5 120°, C4–C5–C6 120°, C5–C6–C7 121°, C5–C6–C14 120°, C7–C6–C14 120°, C6–C7–C8 119°, C6–C7–N12 126°, C8–C7–N12 115°, C7–C8–C9 112°, C8–C9–O10 126°, C8–C9–O11 111°, O10–C9–O11 123°, C7–N12–O13 112°, C6–C14–C15 121°, C3–C15–C14 119°

# [N-]=[N+]=CCCCF

{"atoms": ["N", "N", "C", "C", "C", "C", "F", "H", "H", "H", "H", "H", "H", "H"],
 "positions": [[2.184, 1.99, 1.061], [1.459, 1.665, 0.242], [0.652, 1.269, -0.693], [0.464, -0.197, -0.95], [-0.829, -0.764, -0.358], [-0.86, -0.688, 1.147], [0.195, -1.429, 1.672], [0.108, 2.051, -1.194], [1.314, -0.743, -0.542], [0.469, -0.368, -2.027], [-0.945, -1.806, -0.663], [-1.69, -0.213, -0.744], [-0.741, 0.337, 1.499], [-1.783, -1.104, 1.55]]}

Bonds of each atom but hydrogen, with their lengths:
N1: N2 1.141
N2: N1 1.141, C3 1.297
C3: N2 1.297, C4 1.500, H8 1.076
C4: C3 1.500, C5 1.531, H9 1.090, H10 1.091
C5: C4 1.531, C6 1.507, H11 1.092, H12 1.093
C6: C5 1.507, F7 1.392, H13 1.090, H14 1.090
F7: C6 1.392

Double bonds: N1=N2, N2=C3

Angles: N1–N2–C3 179°, N2–C3–C4 120°, C3–C4–C5 114°, C4–C5–C6 113°, C5–C6–F7 110°

# NCC[C@H](C=O)OC(F)(F)F

{"atoms": ["N", "C", "C", "C", "C", "O", "O", "C", "F", "F", "F", "H", "H", "H", "H", "H", "H", "H", "H"],
 "positions": [[0.14, 1.218, 1.778], [1.312, 0.587, 1.177], [1.176, 0.593, -0.337], [-0.144, -0.003, -0.795], [-1.326, 0.883, -0.432], [-1.418, 2.001, -0.876], [-0.287, -1.299, -0.182], [-0.907, -2.217, -0.929], [-0.221, -2.527, -2.037], [-2.119, -1.814, -1.337], [-1.051, -3.315, -0.212], [0.13, 1.085, 2.779], [0.135, 2.215, 1.604], [2.259, 1.063, 1.449], [1.35, -0.442, 1.529], [1.999, 0.041, -0.788], [1.207, 1.614, -0.721], [-0.137, -0.112, -1.88], [-2.094, 0.428, 0.209]]}

Bonds of each atom but hydrogen, with their lengths:
N1: C2 1.460, H12 1.010, H13 1.012
C2: N1 1.460, C3 1.520, H14 1.094, H15 1.088
C3: C2 1.520, C4 1.519, H16 1.089, H17 1.091
C4: C3 1.519, C5 1.521, O7 1.441, H18 1.090
C5: C4 1.521, O6 1.206, H19 1.099
O6: C5 1.206
O7: C4 1.441, C8 1.336
C8: O7 1.336, F9 1.340, F10 1.341, F11 1.319
F9: C8 1.340
F10: C8 1.341
F11: C8 1.319

Double bond: C5=O6

Angles: N1–C2–C3 110°, C2–C3–C4 112°, C3–C4–C5 112°, C3–C4–O7 108°, C5–C4–O7 110°, C4–C5–O6 121°, C4–O7–C8 115°, O7–C8–F9 113°, O7–C8–F10 113°, O7–C8–F11 109°, F9–C8–F10 106°, F9–C8–F11 108°, F10–C8–F11 108°

# CC[C@H](O)C(=O)CCC(C)=O

{"atoms": ["C", "C", "C", "O", "C", "O", "C", "C", "C", "C", "O", "H", "H", "H", "H", "H", "H", "H", "H", "H", "H", "H", "H", "H", "H"],
 "positions": [[-1.088, 1.811, -3.26], [-0.767, 0.619, -2.371], [0.234, 0.991, -1.28], [1.421, 1.472, -1.855], [0.538, -0.182, -0.373], [1.685, -0.551, -0.227], [-0.613, -0.869, 0.32], [-0.161, -1.548, 1.597], [0.334, -0.543, 2.616], [1.012, -1.1, 3.836], [0.192, 0.647, 2.441], [-1.547, 2.612, -2.679], [-0.181, 2.199, -3.716], [-1.781, 1.529, -4.052], [-1.681, 0.241, -1.91], [-0.337, -0.19, -2.966], [-0.211, 1.765, -0.639], [2.132, 0.957, -1.451], [-1.397, -0.14, 0.524], [-1.024, -1.603, -0.377], [-0.979, -2.112, 2.051], [0.64, -2.262, 1.398], [1.994, -1.476, 3.543], [0.452, -1.941, 4.244], [1.133, -0.324, 4.584]]}

Bonds of each atom but hydrogen, with their lengths:
C1: C2 1.521, H12 1.091, H13 1.087, H14 1.090
C2: C1 1.521, C3 1.527, H15 1.091, H16 1.092
C3: C2 1.527, O4 1.404, C5 1.514, H17 1.099
O4: C3 1.404, H18 0.966
C5: C3 1.514, O6 1.214, C7 1.509
O6: C5 1.214
C7: C5 1.509, C8 1.515, H19 1.090, H20 1.092
C8: C7 1.515, C9 1.514, H21 1.092, H22 1.091
C9: C8 1.514, C10 1.503, O11 1.211
C10: C9 1.503, H23 1.092, H24 1.090, H25 1.085
O11: C9 1.211

Double bonds: C5=O6, C9=O11

Angles: C1–C2–C3 111°, C2–C3–O4 110°, C2–C3–C5 112°, O4–C3–C5 110°, C3–C5–O6 120°, C3–C5–C7 118°, O6–C5–C7 122°, C5–C7–C8 111°, C7–C8–C9 112°, C8–C9–C10 117°, C8–C9–O11 121°, C10–C9–O11 122°

# CC(=O)N/C=C\[C@H](O)c1ccc(F)cc1

{"atoms": ["C", "C", "O", "N", "C", "C", "C", "O", "C", "C", "C", "C", "F", "C", "C", "H", "H", "H", "H", "H", "H", "H", "H", "H", "H", "H", "H"],
 "positions": [[0.904, -3.89, -2.401], [0.847, -3.586, -0.925], [1.336, -4.322, -0.091], [0.218, -2.413, -0.602], [0.09, -1.991, 0.714], [-0.522, -0.882, 1.145], [-1.214, 0.188, 0.356], [-1.164, -0.133, -1.038], [-0.608, 1.549, 0.614], [-1.388, 2.592, 1.103], [-0.838, 3.851, 1.333], [0.502, 4.038, 1.055], [1.047, 5.245, 1.272], [1.308, 3.023, 0.563], [0.744, 1.775, 0.349], [1.935, -3.784, -2.734], [0.269, -3.237, -2.995], [0.61, -4.926, -2.553], [-0.189, -1.837, -1.32], [0.546, -2.672, 1.417], [-0.525, -0.715, 2.214], [-2.262, 0.224, 0.674], [-1.484, 0.631, -1.523], [-2.437, 2.423, 1.312], [-1.426, 4.67, 1.717], [2.352, 3.218, 0.366], [1.355, 0.962, -0.022]]}

Bonds of each atom but hydrogen, with their lengths:
C1: C2 1.508, H16 1.089, H17 1.087, H18 1.088
C2: C1 1.508, O3 1.215, N4 1.370
O3: C2 1.215
N4: C2 1.370, C5 1.388, H19 1.006
C5: N4 1.388, C6 1.338, H20 1.080
C6: C5 1.338, C7 1.499, H21 1.082
C7: C6 1.499, O8 1.431, C9 1.512, H22 1.096
O8: C7 1.431, H23 0.960
C9: C7 1.512, C10 1.391, C15 1.396
C10: C9 1.391, C11 1.393, H24 1.083
C11: C10 1.393, C12 1.381, H25 1.079
C12: C11 1.381, F13 1.342, C14 1.386
F13: C12 1.342
C14: C12 1.386, C15 1.386, H26 1.080
C15: C9 1.396, C14 1.386, H27 1.083

Double bonds: C2=O3, C5=C6
Aromatic bonds: C9:C10, C9:C15, C10:C11, C11:C12, C12:C14, C14:C15

Angles: C1–C2–O3 122°, C1–C2–N4 115°, O3–C2–N4 123°, C2–N4–C5 122°, N4–C5–C6 127°, C5–C6–C7 129°, C6–C7–O8 110°, C6–C7–C9 112°, O8–C7–C9 111°, C7–C9–C10 121°, C7–C9–C15 120°, C10–C9–C15 119°, C9–C10–C11 121°, C10–C11–C12 118°, C11–C12–F13 119°, C11–C12–C14 122°, F13–C12–C14 119°, C12–C14–C15 119°, C9–C15–C14 121°

# C=C[C@H](S/C=C\[N+](=O)[O-])c1ccc(Cl)cc1

{"atoms": ["C", "C", "C", "S", "C", "C", "N", "O", "O", "C", "C", "C", "C", "Cl", "C", "C", "H", "H", "H", "H", "H", "H", "H", "H", "H", "H"],
 "positions": [[2.109, 1.129, -1.796], [1.461, 0.201, -1.092], [0.166, 0.458, -0.393], [0.337, 0.283, 1.434], [1.538, 1.488, 1.704], [2.062, 1.881, 2.872], [1.661, 1.3, 4.119], [0.828, 0.395, 4.089], [2.176, 1.745, 5.137], [-0.922, -0.502, -0.804], [-2.081, -0.024, -1.409], [-3.087, -0.895, -1.811], [-2.927, -2.256, -1.597], [-4.173, -3.349, -2.092], [-1.782, -2.756, -0.988], [-0.785, -1.875, -0.593], [3.045, 0.909, -2.29], [1.71, 2.129, -1.906], [1.871, -0.798, -0.995], [-0.165, 1.477, -0.596], [1.917, 1.977, 0.814], [2.808, 2.649, 2.977], [-2.203, 1.038, -1.571], [-3.987, -0.526, -2.281], [-1.68, -3.818, -0.825], [0.101, -2.263, -0.11]]}

Bonds of each atom but hydrogen, with their lengths:
C1: C2 1.333, H17 1.081, H18 1.082
C2: C1 1.333, C3 1.494, H19 1.084
C3: C2 1.494, S4 1.843, C10 1.508, H20 1.090
S4: C3 1.843, C5 1.723
C5: S4 1.723, C6 1.339, H21 1.084
C6: C5 1.339, N7 1.433, H22 1.076
N7: C6 1.433, O8 1.230, O9 1.225
O8: N7 1.230
O9: N7 1.225
C10: C3 1.508, C11 1.392, C16 1.396
C11: C10 1.392, C12 1.390, H23 1.081
C12: C11 1.390, C13 1.387, H24 1.080
C13: C12 1.387, Cl14 1.730, C15 1.390
Cl14: C13 1.730
C15: C13 1.390, C16 1.388, H25 1.079
C16: C10 1.396, C15 1.388, H26 1.081

Double bonds: C1=C2, C5=C6, N7=O8
Aromatic bonds: C10:C11, C10:C16, C11:C12, C12:C13, C13:C15, C15:C16

Angles: C1–C2–C3 123°, C2–C3–S4 112°, C2–C3–C10 113°, S4–C3–C10 106°, C3–S4–C5 99°, S4–C5–C6 128°, C5–C6–N7 122°, C6–N7–O8 118°, C6–N7–O9 117°, O8–N7–O9 125°, C3–C10–C11 120°, C3–C10–C16 121°, C11–C10–C16 119°, C10–C11–C12 121°, C11–C12–C13 119°, C12–C13–Cl14 120°, C12–C13–C15 121°, Cl14–C13–C15 119°, C13–C15–C16 119°, C10–C16–C15 121°